# Calculated enthalpies of isomers (isolated molecules, 298.15 K, from a machine-learned potential, ±0.2 kcal/mol)

## C6H10O3S2

isomer: enthalpy above the lowest of these (kcal/mol)
C=CO[C@H](/C=C/S)S(C)(=O)=O: 0.0
C=CO[C@H](/C=C\S)S(C)(=O)=O: 0.1

## C10H17NO2

CC(=O)[C@H]1CCC(=O)[C@H](N(C)C)C1: 0.0
CC(=O)[C@H]1CCC(=O)[C@@H](N(C)C)C1: 1.4

## C11H16ClFN2O

CC(C)[C@]1(Cl)[C@H](F)CC[C@@H]1Oc1ncc[nH]1: 0.0
CC(C)[C@@]1(Cl)[C@H](Oc2ncc[nH]2)CC[C@H]1F: 0.8
CC(C)[C@]1(Cl)[C@H](Oc2ncc[nH]2)CC[C@H]1F: 1.5
CC(C)[C@]1(Cl)[C@@H](F)CC[C@H]1Oc1ncc[nH]1: 3.6